Computed bonds broken and formed (gas phase, 298.15 K, bond dissociation enthalpies in kJ/mol, ±2 kJ/mol):

ClN1CCC(C2CC2)C1 + CCl -> CN1CCC(C2CC2)C1 + ClCl
Broken: N-Cl in ClN1CCC(C2CC2)C1 233.0, C-Cl in CCl 349.7
Formed: N-C in CN1CCC(C2CC2)C1 323.4, Cl-Cl in ClCl 242.0
ΔH = 582.7 - 565.4 = 17.3 kJ/mol

C#CCCC(=O)Cc1ccc(C#N)cc1 + Br -> C#CCCC(=O)Br + Cc1ccc(C#N)cc1
Broken: C-C in C#CCCC(=O)Cc1ccc(C#N)cc1 296.3, Br-H in Br 364.7
Formed: C-Br in C#CCCC(=O)Br 290.5, C-H in Cc1ccc(C#N)cc1 373.2
ΔH = 661.0 - 663.7 = -2.7 kJ/mol

CC(=O)OCC(C)CS(C)(=O)=O + F -> CC(CF)CS(C)(=O)=O + CC(=O)O
Broken: C-O in CC(=O)OCC(C)CS(C)(=O)=O 378.5, F-H in F 570.3
Formed: C-F in CC(CF)CS(C)(=O)=O 476.0, O-H in CC(=O)O 457.3
ΔH = 948.8 - 933.3 = 15.5 kJ/mol